# Bond strengths, computed (gas phase, 298.15 K, ±0.02 eV)

## C#Cc1nc(C=O)cs1

| bond | radicals formed | bond dissociation enthalpy (eV) |
| --- | --- | --- |
| C-C | [C]#C + O=Cc1cs[c]n1 | 5.943 |
| C-H | [C]#Cc1nc(C=O)cs1 + [H] (hydrogen atom) | 5.719 |
| C-H | C#Cc1nc(C=O)[c]s1 + [H] (hydrogen atom) | 5.200 |
| C-C | C#Cc1n[c]cs1 + [CH]=O (formyl radical) | 4.350 |
| C-H | C#Cc1nc([C]=O)cs1 + [H] (hydrogen atom) | 4.020 |

## CC(=O)NCC(C)S

| bond | radicals formed | bond dissociation enthalpy (eV) |
| --- | --- | --- |
| N-H | CC(=O)[N]CC(C)S + [H] (hydrogen atom) | 4.693 |
| C-H | [CH2]C(S)CNC(C)=O + [H] (hydrogen atom) | 4.382 |
| C-H | [CH2]C(=O)NCC(C)S + [H] (hydrogen atom) | 4.267 |
| C-N | C[C]=O (acetyl radical) + CC(S)C[NH] | 4.197 |
| C-N | CC([NH])=O + [CH2]C(C)S | 4.176 |
| C-H | C[C](S)CNC(C)=O + [H] (hydrogen atom) | 4.050 |
| C-H | CC(=O)N[CH]C(C)S + [H] (hydrogen atom) | 4.018 |
| C-C | [CH3] (methyl radical) + CC(S)CN[C]=O | 3.851 |
| S-H | CC(=O)NCC(C)[S] + [H] (hydrogen atom) | 3.797 |
| C-C | CC(=O)NC[CH]S + [CH3] (methyl radical) | 3.640 |
| C-C | [CH2]NC(C)=O + C[CH]S | 3.418 |
| C-S | C[CH]CNC(C)=O + [SH] (sulfanyl radical) | 3.288 |

## CCNC(=O)CC#N

| bond | radicals formed | bond dissociation enthalpy (eV) |
| --- | --- | --- |
| C-C | [CH2]C(=O)NCC + [C]#N | 5.071 |
| N-H | CC[N]C(=O)CC#N + [H] (hydrogen atom) | 4.778 |
| C-H | [CH2]CNC(=O)CC#N + [H] (hydrogen atom) | 4.444 |
| C-N | CC[NH] + N#CC[C]=O | 4.388 |
| C-N | [CH2]C (ethyl radical) + N#CCC([NH])=O | 4.319 |
| C-H | C[CH]NC(=O)CC#N + [H] (hydrogen atom) | 4.044 |
| C-H | CCNC(=O)[CH]C#N + [H] (hydrogen atom) | 3.975 |
| C-C | [CH3] (methyl radical) + [CH2]NC(=O)CC#N | 3.654 |
| C-C | CCN[C]=O + [CH2]C#N | 3.498 |

## C#Cc1csc(C)n1

| bond | radicals formed | bond dissociation enthalpy (eV) |
| --- | --- | --- |
| C-C | [C]#C + Cc1n[c]cs1 | 6.084 |
| C-H | [C]#Cc1csc(C)n1 + [H] (hydrogen atom) | 5.642 |
| C-H | C#Cc1[c]sc(C)n1 + [H] (hydrogen atom) | 5.165 |
| C-C | C#Cc1cs[c]n1 + [CH3] (methyl radical) | 4.549 |
| C-H | C#Cc1csc([CH2])n1 + [H] (hydrogen atom) | 3.877 |

## CC1CCNCC1

| bond | radicals formed | bond dissociation enthalpy (eV) |
| --- | --- | --- |
| C-H | [CH2]C1CCNCC1 + [H] (hydrogen atom) | 4.425 |
| C-H | CC1[CH]CNCC1 + [H] (hydrogen atom) | 4.352 |
| C-H | C[C]1CCNCC1 + [H] (hydrogen atom) | 4.218 |
| N-H | CC1CC[N]CC1 + [H] (hydrogen atom) | 4.127 |
| C-H | CC1C[CH]NCC1 + [H] (hydrogen atom) | 3.983 |
| C-C | [CH3] (methyl radical) + [CH]1CCNCC1 | 3.877 |

## C#CC(C=C)OC(C)=N

| bond | radicals formed | bond dissociation enthalpy (eV) |
| --- | --- | --- |
| C-H | [C]#CC(C=C)OC(C)=N + [H] (hydrogen atom) | 5.778 |
| C-H | [CH]=CC(C#C)OC(C)=N + [H] (hydrogen atom) | 4.862 |
| C-H | C#CC([C]=C)OC(C)=N + [H] (hydrogen atom) | 4.794 |
| C-C | [C]#C + C=C[CH]OC(C)=N | 4.557 |
| N-H | C#CC(C=C)OC(C)=[N] + [H] (hydrogen atom) | 4.281 |
| C-O | C#CC([O])C=C + C[C]=N | 4.277 |
| C-H | C#CC(C=C)OC([CH2])=N + [H] (hydrogen atom) | 4.183 |
| C-C | C#CC(C=C)O[C]=N + [CH3] (methyl radical) | 4.133 |
| C-C | C#C[CH]OC(C)=N + [CH]=C (vinyl radical) | 3.788 |
| C-H | C#C[C](C=C)OC(C)=N + [H] (hydrogen atom) | 3.389 |
| C-O | C#C[CH]C=C + CC(=N)[O] | 2.410 |

## O=Cc1cocc1Br

| bond | radicals formed | bond dissociation enthalpy (eV) |
| --- | --- | --- |
| C-H | O=Cc1co[c]c1Br + [H] (hydrogen atom) | 5.293 |
| C-H | O=Cc1[c]occ1Br + [H] (hydrogen atom) | 5.225 |
| C-C | [CH]=O (formyl radical) + Brc1[c]coc1 | 4.579 |
| C-H | O=[C]c1cocc1Br + [H] (hydrogen atom) | 3.925 |
| C-Br | O=Cc1[c]coc1 + [Br] (bromine atom) | 3.742 |

## NCCC=CCC(=O)O

| bond | radicals formed | bond dissociation enthalpy (eV) |
| --- | --- | --- |
| C-O | NCCC=CC[C]=O + [OH] (hydroxyl radical) | 4.797 |
| O-H | NCCC=CCC([O])=O + [H] (hydrogen atom) | 4.793 |
| C-H | NCCC=[C]CC(=O)O + [H] (hydrogen atom) | 4.715 |
| C-H | NCC[C]=CCC(=O)O + [H] (hydrogen atom) | 4.678 |
| C-C | [CH2]CN + [CH]=CCC(=O)O | 4.498 |
| N-H | [NH]CCC=CCC(=O)O + [H] (hydrogen atom) | 4.333 |
| C-C | [CH]=CCCN + [CH2]C(=O)O | 4.278 |
| C-H | N[CH]CC=CCC(=O)O + [H] (hydrogen atom) | 3.996 |
| C-H | NC[CH]C=CCC(=O)O + [H] (hydrogen atom) | 3.826 |
| C-N | [NH2] (amino radical) + [CH2]CC=CCC(=O)O | 3.819 |
| C-H | NCCC=C[CH]C(=O)O + [H] (hydrogen atom) | 3.616 |
| C-C | [CH2]C=CCCN + O=[C]O | 3.450 |
| C-C | [CH2]N + [CH2]C=CCC(=O)O | 3.039 |